Bond dissociation enthalpy by substituent, calculated (gas phase, 298.15 K, ±0.5 kcal/mol)

substituent: molecule, product, bond dissociation enthalpy (kcal/mol)
- dimethylphosphoryl: C=CCCC(C)P(C)(C)=O, [CH2]C(CCC=C)P(C)(C)=O + [H], 99.5
- isopropyl: C=CCCC(C)C(C)C, [CH2]C(CCC=C)C(C)C + [H], 100.9
- acetyl: C=CCCC(C)C(C)=O, [CH2]C(CCC=C)C(C)=O + [H], 101.3
- ethyl: C=CCCC(C)CC, [CH2]C(CC)CCC=C + [H], 101.3
- H: C=CCCCC, [CH2]CCCC=C + [H], 101.4
- formyl: C=CCCC(C)C=O, [CH2]C(C=O)CCC=C + [H], 101.5
- acetamido: C=CCCC(C)NC(C)=O, [CH2]C(CCC=C)NC(C)=O + [H], 101.6
- dimethylamino: C=CCCC(C)N(C)C, [CH2]C(CCC=C)N(C)C + [H], 101.8
- hydroxy: C=CCCC(C)O, [CH2]C(O)CCC=C + [H], 102.4
- ethynyl: C#CC(C)CCC=C, C#CC([CH2])CCC=C + [H], 102.6
- acetoxy: C=CCCC(C)OC(C)=O, [CH2]C(CCC=C)OC(C)=O + [H], 102.9
- carboxy: C=CCCC(C)C(=O)O, [CH2]C(CCC=C)C(=O)O + [H], 103.1

- tert-butyl: CC(=O)NCN(C)C(=O)CC(C)(C)C, [CH2]NC(C)=O + C[N]C(=O)CC(C)(C)C, 87.5
- mercapto: CC(=O)NCN(C)C(=O)CS, [CH2]NC(C)=O + C[N]C(=O)CS, 87.5
- trifluoromethyl: CC(=O)NCN(C)C(=O)CC(F)(F)F, [CH2]NC(C)=O + C[N]C(=O)CC(F)(F)F, 87.6
- acetoxy: CC(=O)NCN(C)C(=O)COC(C)=O, [CH2]NC(C)=O + C[N]C(=O)COC(C)=O, 87.7
- bromo: CC(=O)NCN(C)C(=O)CBr, [CH2]NC(C)=O + C[N]C(=O)CBr, 87.8
- phenyl: CC(=O)NCN(C)C(=O)Cc1ccccc1, [CH2]NC(C)=O + C[N]C(=O)Cc1ccccc1, 87.9
- aminomethyl: CC(=O)NCN(C)C(=O)CCN, [CH2]NC(C)=O + C[N]C(=O)CCN, 88.2
- vinyl: C=CCC(=O)N(C)CNC(C)=O, C=CCC(=O)[N]C + [CH2]NC(C)=O, 88.5
- formyl: CC(=O)NCN(C)C(=O)CC=O, [CH2]NC(C)=O + C[N]C(=O)CC=O, 88.6
- dimethylamino: CC(=O)NCN(C)C(=O)CN(C)C, [CH2]NC(C)=O + C[N]C(=O)CN(C)C, 89.0
- methoxycarbonyl: COC(=O)CC(=O)N(C)CNC(C)=O, C[N]C(=O)CC(=O)OC + [CH2]NC(C)=O, 89.2
- acetamido: CC(=O)NCC(=O)N(C)CNC(C)=O, C[N]C(=O)CNC(C)=O + [CH2]NC(C)=O, 89.4